# Computed acidities (isolated molecules, 298.15 K, machine-learned potential, ±2 kJ/mol)

## N#CCCc1cccc([N+](=O)[O-])c1

ion formed: atom; deprotonation enthalpy (kJ/mol)
- N#C[CH-]Cc1cccc([N+](=O)[O-])c1: C; 1513

## N#CCc1cccc(C=[N+]=[N-])c1

- N#C[CH-]c1cccc(C=[N+]=[N-])c1: C; 1448

## N#CCc1cccc(CCC(=O)O)c1

- N#CCc1cccc(CCC(=O)[O-])c1: O; 1405
- N#C[CH-]c1cccc(CCC(=O)O)c1: C; 1459
- N#CCc1cccc(C[CH-]C(=O)O)c1: C; 1495

## N#CCc1cccc(CS)c1

- N#CCc1cccc(C[S-])c1: S; 1440
- N#C[CH-]c1cccc(CS)c1: C; 1453

## NC(=O)Cc1cccc(F)c1

- NC(=O)[CH-]c1cccc(F)c1: C; 1483
- [NH-]C(=O)Cc1cccc(F)c1: N; 1483

## NC(=O)c1cccc(CC(F)(F)F)c1

- [NH-]C(=O)c1cccc(CC(F)(F)F)c1: N; 1465

## NC(=O)c1cccc(COC(F)(F)F)c1

- [NH-]C(=O)c1cccc(COC(F)(F)F)c1: N; 1458

## NCCc1cccc(-c2ccc(F)cc2)c1

- [NH-]CCc1cccc(-c2ccc(F)cc2)c1: N; 1618

## NCCc1cccc(S)c1

- NCCc1cccc([S-])c1: S; 1413
- [NH-]CCc1cccc(S)c1: N; 1624

## NCc1cccc(C2CO2)c1

- [NH-]Cc1cccc(C2CO2)c1: N; 1626